Heats of reaction, calculated (isolated molecules, 298.15 K, from a machine-learned potential, ±0.03 eV):

reaction: heat of reaction (eV), ΔG (eV)
- CSCC(F)c1ccccc1 + ClCl (chlorine) → FC(CSCCl)c1ccccc1 + Cl (hydrogen chloride): -1.191, -1.144
- CSCC(F)c1ccccc1 + OO (hydrogen peroxide) → CS(=O)CC(F)c1ccccc1 + O (water): -2.223, -2.157
- CSCC(F)c1ccccc1 + ClCl (chlorine) → CSCC(F)c1ccc(Cl)cc1 + Cl (hydrogen chloride): -1.268, -1.241
- CSCC(F)c1ccccc1 + ClCl (chlorine) → CSCC(F)(Cl)c1ccccc1 + Cl (hydrogen chloride): -1.329, -1.283
- CSCC(F)c1ccccc1 + O[N+](=O)[O-] (nitric acid) → CSCC(F)c1cccc([N+](=O)[O-])c1 + O (water): -1.270, -1.212
- CSCC(F)c1ccccc1 + ClCl (chlorine) → CSCC(F)c1ccccc1Cl + Cl (hydrogen chloride): -1.252, -1.227
- CSCC(F)c1ccccc1 + C (methane) → CSCCF + Cc1ccccc1 (toluene): 0.278, 0.122
- CSCC(F)c1ccccc1 + O[N+](=O)[O-] (nitric acid) → CSCC(F)c1ccc([N+](=O)[O-])cc1 + O (water): -1.300, -1.233
- NCCC(O)c1cccs1 + ClCl (chlorine) → NCC(Cl)C(O)c1cccs1 + Cl (hydrogen chloride): -1.292, -1.282
- NCCC(O)c1cccs1 + ClCl (chlorine) → NCCC(O)c1cc(Cl)cs1 + Cl (hydrogen chloride): -1.200, -1.187
- NCCC(O)c1cccs1 → NCC=Cc1cccs1 + O (water): 0.409, -0.133
- NCCC(O)c1cccs1 + O[N+](=O)[O-] (nitric acid) → NCCC(O)c1ccc([N+](=O)[O-])s1 + O (water): -1.207, -1.141
- NCCC(O)c1cccs1 + ClCl (chlorine) → NCCC(O)c1ccc(Cl)s1 + Cl (hydrogen chloride): -1.114, -1.093
- NCCC(O)c1cccs1 + O[N+](=O)[O-] (nitric acid) → NCCC(O)c1cc([N+](=O)[O-])cs1 + O (water): -1.315, -1.249
- NCCC(O)c1cccs1 + C (methane) → Cc1cccs1 (2-methylthiophene) + NCCCO: 0.261, 0.132
- NCCC(O)c1cccs1 → NCCC(=O)c1cccs1 + [H][H] (hydrogen): 0.538, 0.131
- CNS(=O)(=O)c1cccc(Cc2ccccc2)c1 + ClCl (chlorine) → CNS(=O)(=O)c1cc(Cl)cc(Cc2ccccc2)c1 + Cl (hydrogen chloride): -1.241, -1.212
- CNS(=O)(=O)c1cccc(Cc2ccccc2)c1 + ClCl (chlorine) → CNS(=O)(=O)c1cccc(C(Cl)c2ccccc2)c1 + Cl (hydrogen chloride): -1.193, -1.160
- CNS(=O)(=O)c1cccc(Cc2ccccc2)c1 + ClCl (chlorine) → O=S(=O)(NCCl)c1cccc(Cc2ccccc2)c1 + Cl (hydrogen chloride): -1.303, -1.261
- CNS(=O)(=O)c1cccc(Cc2ccccc2)c1 + O[N+](=O)[O-] (nitric acid) → CNS(=O)(=O)c1cccc(Cc2ccccc2[N+](=O)[O-])c1 + O (water): -1.297, -1.202
- CNS(=O)(=O)c1cccc(Cc2ccccc2)c1 + C (methane) → CNS(=O)(=O)c1cccc(C)c1 + Cc1ccccc1 (toluene): 0.144, -0.045
- CNS(=O)(=O)c1cccc(Cc2ccccc2)c1 + O[N+](=O)[O-] (nitric acid) → CNS(=O)(=O)c1cccc(Cc2ccccc2)c1[N+](=O)[O-] + O (water): -1.044, -0.964
- CNS(=O)(=O)c1cccc(Cc2ccccc2)c1 + ClCl (chlorine) → CNS(=O)(=O)c1cccc(Cc2ccccc2Cl)c1 + Cl (hydrogen chloride): -1.300, -1.263
- OCC1CN(F)CCO1 + ClCl (chlorine) → OCC1OCCN(F)C1Cl + Cl (hydrogen chloride): -1.179, -1.143
- OCC1CN(F)CCO1 → C=C1CN(F)CCO1 + O (water): 0.392, -0.100
- OCC1CN(F)CCO1 + C (methane) → CC1CN(F)CCO1 + CO (methanol): 0.248, 0.156
- OCC1CN(F)CCO1 → O=CC1CN(F)CCO1 + [H][H] (hydrogen): 0.911, 0.509
- OCC1CN(F)CCO1 + ClCl (chlorine) → OCC1CN(F)CC(Cl)O1 + Cl (hydrogen chloride): -1.276, -1.249